## Heats of reaction, calculated (gas phase, 298.15 K, machine-learned potential, ±3 kJ/mol)

reaction	heat of reaction (kJ/mol)
O=C1CCC(C(F)(F)F)CC1[N+](=O)[O-] + CO (methanol) → COC1(O)CCC(C(F)(F)F)CC1[N+](=O)[O-]	-66.9
O=C1CCC(C(F)(F)F)CC1[N+](=O)[O-] + ClCl (chlorine) → O=C1CCC(Cl)(C(F)(F)F)CC1[N+](=O)[O-] + Cl (hydrogen chloride)	-111.8
O=C1CCC(C(F)(F)F)CC1[N+](=O)[O-] + [H][H] (hydrogen) → O=[N+]([O-])C1CC(C(F)(F)F)CCC1O	-90.4
O=C1CCC(C(F)(F)F)CC1[N+](=O)[O-] + NO (hydroxylamine) → O=[N+]([O-])C1CC(C(F)(F)F)CCC1=NO + O (water)	-47.1
O=C1CCC(C(F)(F)F)CC1[N+](=O)[O-] + O (water) → O=[N+]([O-])C1CC(C(F)(F)F)CCC1(O)O	-51.4
O=C1CCC(C(F)(F)F)CC1[N+](=O)[O-] + C (methane) → CC1CCC(=O)C([N+](=O)[O-])C1 + FC(F)F (fluoroform)	29.5
O=C1CCC(C(F)(F)F)CC1[N+](=O)[O-] + 3 [H][H] (hydrogen) → NC1CC(C(F)(F)F)CCC1=O + 2 O (water)	-455.6
O=C1CCC(C(F)(F)F)CC1[N+](=O)[O-] + CN (methylamine) → CN=C1CCC(C(F)(F)F)CC1[N+](=O)[O-] + O (water)	-8.3
C#Cc1cnccc1N + O[N+](=O)[O-] (nitric acid) → C#Cc1c(N)ccnc1[N+](=O)[O-] + O (water)	-107.4
C#Cc1cnccc1N + ClCl (chlorine) → C#Cc1c(N)ccnc1Cl + Cl (hydrogen chloride)	-126.2
C#Cc1cnccc1N + O[N+](=O)[O-] (nitric acid) → C#Cc1cncc([N+](=O)[O-])c1N + O (water)	-127.6
C#Cc1cnccc1N + ClCl (chlorine) → C#Cc1cnc(Cl)cc1N + Cl (hydrogen chloride)	-129.5
C#Cc1cnccc1N + [H][H] (hydrogen) → C=Cc1cnccc1N	-160.2
C#Cc1cnccc1N + C (methane) → C#C (acetylene) + Cc1cnccc1N	38.9
CC(C)C1NC1S(C)=O + ClCl (chlorine) → CC(C)C1(Cl)NC1S(C)=O + Cl (hydrogen chloride)	-115.0
CC(C)C1NC1S(C)=O + C (methane) → CC1NC1S(C)=O + CCC (propane)	20.9
CC(C)C1NC1S(C)=O + C (methane) → CC (ethane) + CCC1NC1S(C)=O	19.6
CC(C)C1NC1S(C)=O + ClCl (chlorine) → CS(=O)C1NC1C(C)(C)Cl + Cl (hydrogen chloride)	-135.2